## Conformers of C[S@](=O)/N=C/C=C\c1ccccc1, calculated (gas phase, atoms numbered as in the SMILES, hydrogens last, machine-learned potential, ±0.1 kcal/mol)

conformer: shape, relative energy (kcal/mol)
1: C1-S2-N4-C5 123°; N4-C5-C6-C7 173°; C6-C7-C8-C9 -37°, 0.00
2: C1-S2-N4-C5 120°; N4-C5-C6-C7 -175°; C6-C7-C8-C9 37°, 0.15